Calculated bonds broken and formed (isolated molecules, 298.15 K, bond dissociation enthalpies in kJ/mol, ±1.9 kJ/mol)

chloromethylcyclobutane (ClCC1CCC1) + ammonia (N) → NCl + methylcyclobutane (CC1CCC1); broken Cl-C in chloromethylcyclobutane (ClCC1CCC1) 353.2, N-H in ammonia (N) 448.6; formed Cl-N in NCl 256.4, C-H in methylcyclobutane (CC1CCC1) 420.4; ΔH 801.8 - 676.8 = 125.0 kJ/mol

difluoromethylcyclobutane (FC(F)C1CCC1) + chlorine (ClCl) → FC(F)C1CC(Cl)C1 + hydrogen chloride (Cl); broken C-H in difluoromethylcyclobutane (FC(F)C1CCC1) 417.8, Cl-Cl in chlorine (ClCl) 242.0; formed C-Cl in FC(F)C1CC(Cl)C1 360.3, H-Cl in hydrogen chloride (Cl) 431.1; ΔH 659.8 - 791.4 = -131.6 kJ/mol